## Bonds broken and formed, calculated (gas phase, 298.15 K, bond dissociation enthalpies in kJ/mol, from a machine-learned potential, ±3 kJ/mol)

C=Cc1cccc(S(=O)(=O)NCC(C)=O)c1 + OO -> C=Cc1cccc(S(=O)(=O)NCC(=O)O)c1 + CO
Broken: C-C in C=Cc1cccc(S(=O)(=O)NCC(C)=O)c1 365.4, O-O in OO 209.5
Formed: C-O in C=Cc1cccc(S(=O)(=O)NCC(=O)O)c1 460.6, C-O in CO 384.1
ΔH = 574.9 - 844.7 = -269.8 kJ/mol